Computed electron affinities of radicals (isolated molecules, 298.15 K, from a machine-learned potential, ±0.02 eV)

| radical | anion | electron affinity (eV) |
| --- | --- | --- |
| NCC1CC[C]1C(=O)O | NCC1CC[C-]1C(=O)O | 1.740 |
| [CH2]C(=O)Oc1ccoc1 | [CH2-]C(=O)Oc1ccoc1 | 2.112 |
| O=C(S)[CH]C(F)(F)F | O=C(S)[CH-]C(F)(F)F | 3.125 |
| O=C([S])CC(F)(F)F | O=C([S-])CC(F)(F)F | 3.360 |
| NCC1CCC1C([O])=O | NCC1CCC1C(=O)[O-] | 3.621 |